Bonds broken and formed (calculated, gas phase, 298.15 K, bond dissociation enthalpies in kJ/mol, machine-learned potential, ±2 kJ/mol)

Cc1cc(CN)no1 + N (ammonia) → NCN + Cc1ccno1; broken C-C in Cc1cc(CN)no1 422.6, N-H in N (ammonia) 448.6; formed C-N in NCN 342.5, C-H in Cc1ccno1 487.8; ΔH 871.2 - 830.3 = 40.9 kJ/mol